**Calculated proton affinities (gas phase, 298.15 K, machine-learned potential, ±0.019 eV)**

**CC(O)(C#N)C(=O)O**

| ion formed | atom | proton affinity (eV) |
| --- | --- | --- |
| CC(O)(C#[NH+])C(=O)O | N | 8.011 |
| CC(O)(C#N)C(O)=[OH+] | O | 7.881 |
| CC([OH2+])(C#N)C(=O)O | O | 7.583 |
| CC(O)(C#N)C(=O)[OH2+] | O | 7.008 |

**O=C1NCC1CF**

| ion formed | atom | proton affinity (eV) |
| --- | --- | --- |
| [OH+]=C1NCC1CF | O | 8.860 |

**COC=C=CC1CCC1**

| ion formed | atom | proton affinity (eV) |
| --- | --- | --- |
| C[OH+]C=C=CC1CCC1 | O | 8.257 |

**O=Cc1cnon1**

| ion formed | atom | proton affinity (eV) |
| --- | --- | --- |
| O=Cc1c[nH+]on1 | N | 7.777 |
| O=Cc1cno[nH+]1 | N | 7.717 |
| [OH+]=Cc1cnon1 | O | 7.573 |

**CC(O)(O)CN**

| ion formed | atom | proton affinity (eV) |
| --- | --- | --- |
| CC(O)(O)C[NH3+] | N | 9.596 |